Conformers, calculated (isolated molecules, atoms numbered as in the SMILES, hydrogens last, ±0.004 eV)

**CC(C)c1cccc(OC(F)(F)F)c1/C=N/OCN**

| conformer | shape | energy above the lowest (eV) |
| --- | --- | --- |
| 1 | C1-C2-C4-C5 39°; C7-C8-O9-C10 83°; C8-O9-C10-F11 56°; C8-C14-C15-N16 146°; C15-N16-O17-C18 179° | 0.000 |
| 2 | C1-C2-C4-C5 98°; C7-C8-O9-C10 81°; C8-O9-C10-F11 174°; C8-C14-C15-N16 179°; C15-N16-O17-C18 -178° | 0.019 |
| 3 | C1-C2-C4-C5 81°; C7-C8-O9-C10 1°; C8-O9-C10-F11 180°; C8-C14-C15-N16 -139°; C15-N16-O17-C18 -179° | 0.033 |
| 4 | C1-C2-C4-C5 37°; C7-C8-O9-C10 -72°; C8-O9-C10-F11 80°; C8-C14-C15-N16 -40°; C15-N16-O17-C18 -176° | 0.051 |
| 5 | C1-C2-C4-C5 103°; C7-C8-O9-C10 10°; C8-O9-C10-F11 55°; C8-C14-C15-N16 158°; C15-N16-O17-C18 -176° | 0.070 |

**CP(C)[C@@]12CCC[C@@H]1COC2**

| conformer | shape | energy above the lowest (eV) |
| --- | --- | --- |
| 1 | C1-P2-C4-C5 62° | 0.000 |
| 2 | C1-P2-C4-C5 -163° | 0.021 |
| 3 | C1-P2-C4-C5 177° | 0.067 |
| 4 | C1-P2-C4-C5 -63° | 0.077 |
| 5 | C1-P2-C4-C5 64° | 0.149 |

**CP(C)[C@@]12CCC[C@H]1COC2**

| conformer | shape | energy above the lowest (eV) |
| --- | --- | --- |
| 1 | C1-P2-C4-C5 169° | 0.000 |
| 2 | C1-P2-C4-C5 -24° | 0.055 |
| 3 | C1-P2-C4-C5 -148° | 0.173 |